# Effects of one substituent, computed (gas phase, 298.15 K, machine-learned potential, ±2 kJ/mol)

## Bond dissociation enthalpy

substituent	molecule	product	bond dissociation enthalpy (kJ/mol)
carbamoyl	CC(=O)c1cc2ccc(C(N)=O)cc2o1	CC(=O)c1cc2c[c]c(C(N)=O)cc2o1 + [H]	466.2
vinyl	C=Cc1ccc2cc(C(C)=O)oc2c1	C=Cc1[c]cc2cc(C(C)=O)oc2c1 + [H]	471.5
methyl	CC(=O)c1cc2ccc(C)cc2o1	CC(=O)c1cc2c[c]c(C)cc2o1 + [H]	473.7
ethynyl	C#Cc1ccc2cc(C(C)=O)oc2c1	C#Cc1[c]cc2cc(C(C)=O)oc2c1 + [H]	479.5
fluoro	CC(=O)c1cc2ccc(F)cc2o1	CC(=O)c1cc2c[c]c(F)cc2o1 + [H]	484.5

substituent	molecule	product	bond dissociation enthalpy (kJ/mol)
amino	NCC(=O)Nc1cccc(Cc2ccccc2)c1	NCC(=O)Nc1cc[c]c(Cc2ccccc2)c1 + [H]	473.8
chloro	O=C(CCl)Nc1cccc(Cc2ccccc2)c1	O=C(CCl)Nc1cc[c]c(Cc2ccccc2)c1 + [H]	474.1
methyl	CCC(=O)Nc1cccc(Cc2ccccc2)c1	CCC(=O)Nc1cc[c]c(Cc2ccccc2)c1 + [H]	474.3
fluoro	O=C(CF)Nc1cccc(Cc2ccccc2)c1	O=C(CF)Nc1cc[c]c(Cc2ccccc2)c1 + [H]	474.4
hydroxy	O=C(CO)Nc1cccc(Cc2ccccc2)c1	O=C(CO)Nc1cc[c]c(Cc2ccccc2)c1 + [H]	475.2

## Deprotonation enthalpy

substituent	molecule	product	deprotonation enthalpy (kJ/mol)
nitro	C#CN1CCC([N+](=O)[O-])CC1=O	C#CN1CCC([N+](=O)[O-])[CH-]C1=O	1452.1
cyano	C#CN1CCC(C#N)CC1=O	C#CN1CCC(C#N)[CH-]C1=O	1477.2
acetoxy	C#CN1CCC(OC(C)=O)CC1=O	C#CN1CCC(OC(C)=O)[CH-]C1=O	1479.1
trifluoromethyl	C#CN1CCC(C(F)(F)F)CC1=O	C#CN1CCC(C(F)(F)F)[CH-]C1=O	1489.4
aminomethyl	C#CN1CCC(CN)CC1=O	C#CN1CCC(CN)[CH-]C1=O	1514.2